Relaxed molecules, calculated positions (Å). Atoms in no particular order

atom x y z
C1 -0.746 0.189 2.171
H2 -1.624 1.382 -1.937
C3 0.272 0.838 -2.766
C4 -1.217 -0.748 1.345
O5 -0.694 -2.416 3.303
H6 -1.559 -0.586 0.333
Cl7 2.673 0.117 -3.764
H8 3.192 0.731 -1.044
C9 2.140 0.885 -1.231
C10 -0.567 1.252 -1.738
H11 0.807 -2.626 0.971
C12 -0.152 -3.120 0.822
O13 -0.600 1.508 1.925
C14 -0.069 1.491 -0.461
H15 -0.084 -4.179 1.054
H16 -0.509 -2.980 -0.198
H17 -2.017 1.645 0.430
H18 1.681 1.478 0.775
H19 -0.975 3.045 0.711
C20 1.290 1.307 -0.218
C21 -0.991 1.960 0.636
H22 -0.425 -0.078 3.169
S23 -1.335 -2.400 1.967
C24 1.621 0.653 -2.499
H25 -0.112 0.649 -3.758

SMILES: C[S@@](=O)/C=C/OCc1ccc(Cl)cc1

atom x y z
H1 2.486 -0.279 2.214
H2 -3.482 -0.406 -0.274
H3 2.386 -1.128 -1.428
H4 0.886 -0.287 -1.785
C5 -3.387 0.341 0.505
H6 -0.309 -0.961 1.265
H7 1.842 0.810 0.054
C8 2.383 -0.824 1.281
H9 3.685 -2.338 1.925
H10 2.983 -2.573 0.241
C11 -1.145 2.356 -1.592
C12 0.645 -2.184 -0.980
H13 -4.270 0.570 1.085
H14 -1.198 -0.070 -0.814
C15 -2.222 0.936 0.745
C16 1.457 -0.185 0.287
H17 -2.136 2.658 -1.247
O18 -0.373 1.801 -0.547
C19 1.383 -0.922 -1.054
H20 0.187 0.638 1.809
H21 -2.134 1.684 1.526
C22 -0.958 0.628 0.001
C23 3.052 -1.966 1.134
N24 0.036 -3.165 -0.912
C25 0.076 0.003 0.926
H26 -0.607 3.227 -1.956
H27 -1.267 1.637 -2.409

SMILES: C=C[C@@H](CC#N)C[C@@H](C=C)OC